**Calculated enthalpies of homolysis of Clc1ccc(C2CCO2)cc1 (gas phase, 298.15 K, from a machine-learned potential, ±0.5 kcal/mol)**

bond,radicals formed,enthalpy of homolysis (kcal/mol)
C-H,Clc1[c]cc(C2CCO2)cc1 + [H],114.3
C-H,Clc1c[c]c(C2CCO2)cc1 + [H],113.7
C-H,Clc1ccc(C2[CH]CO2)cc1 + [H],102.3
C-C,Clc1cc[c]cc1 + [CH]1CCO1,101.6
C-Cl,[Cl] + [c]1ccc(C2CCO2)cc1,97.2
C-H,Clc1ccc(C2C[CH]O2)cc1 + [H],95.7
C-H,Clc1ccc([C]2CCO2)cc1 + [H],82.2